Dumbbell cut from copper, Cu34, computed

Root-mean-square spreads of the atoms along three axes (Å): as cut 4.9 × 1.7 × 1.4, relaxed 2.9 × 1.7 × 1.6

Energy released: 10.1 eV, error not measured

* * *

Six-legged bug cut from different solids and heated, 1.5 ps at each temperature

cut from: silicon carbide, silicon, zinc sulfide, germanium, calcium oxide, copper chloride, zinc oxide, diamond
atoms: C25H56Si23, H46Si38, Zn19S19, Ge55H58, Ca33O33, Cu20Cl20, Zn23O23, C54H60
300 K: holds its shape, holds its shape, loses its shape without heat, holds its shape, loses its shape without heat, loses its shape without heat, bends but holds, holds its shape
700 K: holds its shape, holds its shape, loses its shape without heat, holds its shape, loses its shape without heat, loses its shape without heat, bends but holds, holds its shape
1100 K: holds its shape, holds its shape, loses its shape without heat, holds its shape, loses its shape without heat, loses its shape without heat, bends but holds, holds its shape
1600 K: holds its shape, holds its shape, loses its shape without heat, holds its shape, loses its shape without heat, loses its shape without heat, rearranges, holds its shape
2200 K: holds its shape, holds its shape, loses its shape without heat, loses a piece, loses its shape without heat, loses its shape without heat, rearranges, holds its shape

* * *

Stool cut from silver chloride, Ag14Cl14

Root-mean-square spreads of the atoms along three axes (Å): as cut 3.5 × 3.5 × 3.0, relaxed 2.8 × 2.4 × 2.0

Energy released: 12.5 eV, ±2%